Computed positions (Å), relaxed molecules. Atoms in the order of the SMILES, hydrogens last

# C#C/C=C\CO[C@H](C=C)OC(C)=O

25
C#C/C=C\CO[C@H](C=C)OC(C)=O
C 0.445 -0.340 3.273
C 1.308 -0.377 2.429
C 2.343 -0.473 1.452
C 2.472 0.359 0.408
C 1.552 1.500 0.118
O 0.917 1.354 -1.154
C 0.053 0.273 -1.225
C -0.440 0.151 -2.624
C -0.511 -1.021 -3.248
O -1.054 0.564 -0.337
C -1.652 -0.502 0.235
C -2.730 -0.057 1.176
O -1.349 -1.645 0.010
H -0.310 -0.309 4.018
H 3.054 -1.277 1.587
H 3.282 0.195 -0.292
H 2.110 2.430 0.041
H 0.803 1.601 0.903
H 0.512 -0.653 -0.877
H -0.755 1.074 -3.094
H -0.884 -1.098 -4.259
H -0.207 -1.933 -2.753
H -3.452 0.558 0.643
H -2.289 0.553 1.962
H -3.217 -0.927 1.604

Bonds of each atom but hydrogen, with their lengths:
C1: C2 1.208, H14 1.061
C2: C1 1.208, C3 1.427
C3: C2 1.427, C4 1.341, H15 1.082
C4: C3 1.341, C5 1.494, H16 1.083
C5: C4 1.494, O6 1.429, H17 1.087, H18 1.090
O6: C5 1.429, C7 1.386
C7: O6 1.386, C8 1.488, O10 1.449, H19 1.091
C8: C7 1.488, C9 1.330, H20 1.083
C9: C8 1.330, H21 1.080, H22 1.081
O10: C7 1.449, C11 1.349
C11: O10 1.349, C12 1.499, O13 1.204
C12: C11 1.499, H23 1.088, H24 1.088, H25 1.085
O13: C11 1.204

Angles: C1–C2–C3 178°, C2–C3–C4 124°, C3–C4–C5 124°, C4–C5–O6 112°, C5–O6–C7 114°, O6–C7–C8 109°, O6–C7–O10 107°, C8–C7–O10 110°, C7–C8–C9 122°, C7–O10–C11 116°, O10–C11–C12 111°, O10–C11–O13 124°, C12–C11–O13 125°

# CC(=O)ONCB(O)O

17
CC(=O)ONCB(O)O
C 0.485 2.525 1.237
C 0.442 1.037 1.400
O 1.167 0.374 2.095
O -0.554 0.507 0.649
N -0.637 -0.932 0.729
C 0.156 -1.461 -0.388
B -0.601 -1.231 -1.766
O -1.926 -0.965 -1.775
O 0.020 -1.335 -2.973
H 1.160 2.942 1.976
H 0.841 2.764 0.237
H -0.512 2.944 1.346
H -0.151 -1.143 1.599
H 0.222 -2.540 -0.213
H 1.182 -1.077 -0.376
H -2.253 -0.905 -0.872
H 0.958 -1.505 -2.903

Bonds of each atom but hydrogen, with their lengths:
C1: C2 1.498, H10 1.084, H11 1.088, H12 1.087
C2: C1 1.498, O3 1.203, O4 1.355
O3: C2 1.203
O4: C2 1.355, N5 1.444
N5: O4 1.444, C6 1.468, H13 1.019
C6: N5 1.468, B7 1.589, H14 1.095, H15 1.096
B7: C6 1.589, O8 1.351, O9 1.361
O8: B7 1.351, H16 0.962
O9: B7 1.361, H17 0.956

Angles: C1–C2–O3 126°, C1–C2–O4 110°, O3–C2–O4 123°, C2–O4–N5 114°, O4–N5–C6 107°, N5–C6–B7 111°, C6–B7–O8 120°, C6–B7–O9 123°, O8–B7–O9 117°